Computed conformers (gas phase, atoms numbered as in the SMILES, hydrogens last, from a machine-learned potential, ±0.1 kcal/mol)

**O=C(/C=C\C(F)(F)F)Cc1ccncc1**

| conformer | shape | ΔE (kcal/mol) |
| --- | --- | --- |
| 1 | O1-C2-C3-C4 121°; C3-C4-C5-F6 -147°; O1-C2-C9-C10 111°; C2-C9-C10-C11 104° | 0.00 |
| 2 | O1-C2-C3-C4 121°; C3-C4-C5-F6 93°; O1-C2-C9-C10 114°; C2-C9-C10-C11 109° | 0.04 |
| 3 | O1-C2-C3-C4 120°; C3-C4-C5-F6 99°; O1-C2-C9-C10 -27°; C2-C9-C10-C11 69° | 0.75 |
| 4 | O1-C2-C3-C4 32°; C3-C4-C5-F6 161°; O1-C2-C9-C10 -128°; C2-C9-C10-C11 56° | 0.77 |

**C=C(CO/C=C/C(N)=O)[S@@](C)=O**

| conformer | shape | ΔE (kcal/mol) |
| --- | --- | --- |
| 1 | C1-C2-C3-O4 31°; C2-C3-O4-C5 76°; C3-O4-C5-C6 0°; C5-C6-C7-N8 179°; C6-C7-N8-H19 -179° | 0.00 |
| 2 | C1-C2-C3-O4 124°; C2-C3-O4-C5 178°; C3-O4-C5-C6 1°; C5-C6-C7-N8 180°; C6-C7-N8-H19 -11° | 1.25 |
| 3 | C1-C2-C3-O4 -149°; C2-C3-O4-C5 74°; C3-O4-C5-C6 -2°; C5-C6-C7-N8 176°; C6-C7-N8-H19 -17° | 1.71 |
| 4 | C1-C2-C3-O4 -139°; C2-C3-O4-C5 -176°; C3-O4-C5-C6 -1°; C5-C6-C7-N8 -180°; C6-C7-N8-H19 1° | 2.07 |
| 5 | C1-C2-C3-O4 -109°; C2-C3-O4-C5 68°; C3-O4-C5-C6 -174°; C5-C6-C7-N8 179°; C6-C7-N8-H19 -173° | 2.16 |

**C=C(CO/C=C\C(N)=O)[S@@](C)=O**

| conformer | shape | ΔE (kcal/mol) |
| --- | --- | --- |
| 1 | C1-C2-C3-O4 -129°; C2-C3-O4-C5 178°; C3-O4-C5-C6 143°; C5-C6-C7-N8 -18°; C6-C7-N8-H19 -14°; hydrogen bond N8-H···O12 2.06 Å | 0.00 |
| 2 | C1-C2-C3-O4 121°; C2-C3-O4-C5 -68°; C3-O4-C5-C6 169°; C5-C6-C7-N8 2°; C6-C7-N8-H19 171° | 0.12 |
| 3 | C1-C2-C3-O4 -114°; C2-C3-O4-C5 -110°; C3-O4-C5-C6 176°; C5-C6-C7-N8 -4°; C6-C7-N8-H19 14° | 0.40 |
| 4 | C1-C2-C3-O4 109°; C2-C3-O4-C5 168°; C3-O4-C5-C6 174°; C5-C6-C7-N8 0°; C6-C7-N8-H19 -173° | 1.24 |
| 5 | C1-C2-C3-O4 -9°; C2-C3-O4-C5 -79°; C3-O4-C5-C6 158°; C5-C6-C7-N8 -1°; C6-C7-N8-H19 14° | 1.58 |

**Nc1cccnc1CO**

| conformer | shape | ΔE (kcal/mol) |
| --- | --- | --- |
| 1 | H10-N1-C2-C3 -23°; N6-C7-C8-O9 1°; C7-C8-O9-H17 0°; hydrogen bond O9-H···N6 1.97 Å | 0.00 |
| 2 | H10-N1-C2-C3 -149°; N6-C7-C8-O9 123°; C7-C8-O9-H17 -64°; hydrogen bond N1-H···O9 2.16 Å | 0.20 |
| 3 | H10-N1-C2-C3 -148°; N6-C7-C8-O9 126°; C7-C8-O9-H17 -178°; hydrogen bond N1-H···O9 2.10 Å | 1.56 |
| 4 | H10-N1-C2-C3 178°; N6-C7-C8-O9 131°; C7-C8-O9-H17 -59°; hydrogen bond N1-H···O9 2.18 Å | 1.87 |